Computed positions (Å) and forces (eV/Å, ±0.009), distorted molecules. Atoms in the order of the SMILES, hydrogens last

Nc1ccc(C[C@@H](F)C(F)(F)F)cc1

Energy above the relaxed shape: 0.467 eV

atom x y z Fx Fy Fz
N1 -2.502 -2.468 2.228 -2.614 1.227 1.949
C2 -1.612 -1.584 1.660 1.486 -1.318 0.034
C3 -0.422 -2.114 1.150 0.329 0.899 -0.719
C4 0.475 -1.282 0.487 0.233 -1.742 0.430
C5 0.240 0.050 0.378 1.469 1.962 -1.822
C6 1.228 0.938 -0.424 -0.708 1.475 2.872
C7 0.844 1.164 -1.826 -1.680 0.229 -1.060
F8 -0.387 1.897 -1.910 1.316 -0.783 0.217
C9 1.869 1.994 -2.588 -0.872 -0.430 -0.092
F10 2.135 3.163 -2.015 -0.148 0.021 -0.121
F11 2.991 1.302 -2.646 0.845 -0.281 -0.135
F12 1.444 2.199 -3.834 0.167 0.301 0.022
C13 -0.908 0.582 0.884 -1.014 -0.487 1.098
C14 -1.813 -0.227 1.571 -0.767 0.643 -0.239
H15 -3.145 -1.981 2.925 1.151 -1.132 -1.405
H16 -2.147 -3.314 2.639 0.328 0.078 -0.126
H17 -0.181 -3.151 1.177 -0.175 -0.669 0.269
H18 1.382 -1.725 0.084 -0.068 0.111 0.004
H19 2.210 0.498 -0.371 0.389 -0.158 -0.139
H20 1.301 1.977 0.098 -0.084 -1.704 -0.859
H21 0.670 0.193 -2.345 0.210 0.812 0.085
H22 -1.120 1.616 0.829 -0.058 0.885 -0.219
H23 -2.742 0.185 1.964 0.261 0.059 -0.044

CC(C)(C)[C@@H]1CC[C@H]1OC(F)(F)F

Energy above the relaxed shape: 1.437 eV

atom x y z Fx Fy Fz
C1 1.192 0.163 2.383 1.522 -2.220 -0.104
C2 0.952 0.400 0.957 -1.997 0.908 -2.317
C3 2.097 -0.004 0.096 1.752 3.952 1.460
C4 0.618 1.870 0.724 3.202 0.872 1.280
C5 -0.302 -0.342 0.492 -2.108 1.261 1.700
C6 -0.387 -1.814 0.524 2.093 -3.686 -1.808
C7 -1.345 -1.867 -0.690 -0.525 2.726 0.508
C8 -0.859 -0.330 -0.923 0.686 -2.184 -0.363
O9 -1.802 0.645 -1.264 -0.183 0.633 2.816
C10 -2.020 0.880 -2.534 0.980 -4.193 1.022
F11 -2.968 1.681 -2.655 -2.025 3.279 -0.754
F12 -0.902 1.205 -3.108 0.931 1.266 -1.679
F13 -2.438 -0.274 -3.092 0.036 -0.654 -1.118
H14 0.380 0.479 2.946 -1.407 0.458 1.290
H15 2.090 0.645 2.684 0.679 0.748 0.422
H16 1.408 -0.915 2.549 -0.433 0.477 0.106
H17 2.003 0.309 -0.902 -0.398 0.095 -1.464
H18 3.011 0.571 0.456 -0.856 -0.742 -0.306
H19 2.301 -0.982 0.195 0.789 -3.524 0.052
H20 -0.125 2.239 1.384 -1.055 0.143 0.449
H21 0.421 2.135 -0.282 -0.433 0.037 -1.025
H22 1.554 2.467 1.020 -1.091 -0.615 -0.461
H23 -1.170 0.014 1.099 0.524 0.018 -0.054
H24 0.581 -2.280 0.078 -1.168 0.684 1.165
H25 -0.663 -2.400 1.408 0.117 0.458 -0.098
H26 -1.297 -2.578 -1.509 0.319 0.010 0.205
H27 -2.365 -1.758 -0.331 -0.264 -0.245 -0.122
H28 -0.022 -0.314 -1.590 0.318 0.039 -0.800